**Proton affinities (computed, isolated molecules, 298.15 K, machine-learned potential, ±3 kJ/mol)**

**CS(=O)(=O)C(Br)=C(C#CC#N)Oc1onnc1F**

ion formed: atom; proton affinity (kJ/mol)
CS(=O)(=O)C(Br)=C(C#CC#N)Oc1o[nH+]nc1F: N; 786.4
CS(=O)(=O)C(Br)=C(C#CC#N)Oc1on[nH+]c1F: N; 784.4
CS(=O)(=O)C(Br)=C(C#CC#[NH+])Oc1onnc1F: N; 769.1
CS(=O)(=[OH+])C(Br)=C(C#CC#N)Oc1onnc1F: O; 760.9

**CS(=O)(=O)C(COC(N)=O)C1CC1C#Cc1nnon1**

CS(=O)(=O)C(COC(N)=[OH+])C1CC1C#Cc1nnon1: O; 890.7
CS(=O)(=O)C(COC(N)=O)C1CC1C#Cc1non[nH+]1: N; 847.7
CS(=O)(=O)C(COC(N)=O)C1CC1C#Cc1nno[nH+]1: N; 813.6
CS(=O)(=O)C(COC(N)=O)C1CC1C#Cc1n[nH+]on1: N; 743.8

**CS(=O)(=O)C(O)N1CCC1N**

CS(=O)(=O)C(O)N1CCC1[NH3+]: N; 947.0

**CS(=O)(=O)C(c1ncn[nH]1)C(O)C(=O)Nc1cnccn1**

CS(=O)(=O)C(c1ncn[nH]1)C(O)C(=O)Nc1c[nH+]ccn1: N; 918.9
CS(=O)(=O)C(c1ncn[nH]1)C(O)C(=O)Nc1cncc[nH+]1: N; 911.5
CS(=O)(=O)C(c1[nH]nc[nH+]1)C(O)C(=O)Nc1cnccn1: N; 902.8
CS(=O)(=O)C(c1ncn[nH]1)C(O)C(=[OH+])Nc1cnccn1: O; 897.4
CS(=O)(=O)C(c1nc[nH+][nH]1)C(O)C(=O)Nc1cnccn1: N; 870.2
CS(=O)(=[OH+])C(c1ncn[nH]1)C(O)C(=O)Nc1cnccn1: O; 836.6

**CS(=O)(=O)C1(C#N)CCCCCC1**

CS(=O)(=O)C1(C#[NH+])CCCCCC1: N; 794.0
CS(=O)(=[OH+])C1(C#N)CCCCCC1: O; 794.0

**CS(=O)(=O)C1(C=Nc2nccn2CCCO)CCC1**

CS(=O)(=O)C1(C=Nc2[nH+]ccn2CCCO)CCC1: N; 972.1
CS(=O)(=O)C1(C=[NH+]c2nccn2CCCO)CCC1: N; 935.9

**CS(=O)(=O)C1(F)CNC(Cl)(OC(=O)c2noc(C(F)F)n2)C1C#N**

CS(=O)(=O)C1(F)CNC(Cl)(OC(=O)c2noc(C(F)F)[nH+]2)C1C#N: N; 849.1
CS(=O)(=O)C1(F)C[NH2+]C(Cl)(OC(=O)c2noc(C(F)F)n2)C1C#N: N; 831.8
CS(=O)(=O)C1(F)CNC(Cl)(OC(=O)c2nc(C(F)F)o[nH+]2)C1C#N: N; 810.3
CS(=O)(=O)C1(F)CNC(Cl)(OC(=O)c2noc(C(F)F)n2)C1C#[NH+]: N; 784.3
CS(=O)(=[OH+])C1(F)CNC(Cl)(OC(=O)c2noc(C(F)F)n2)C1C#N: O; 772.0

**CS(=O)(=O)C1(NC(=O)c2ccc(NN)cn2)CCCSC1**

CS(=O)(=O)C1(NC(=O)c2ccc(NN)c[nH+]2)CCCSC1: N; 973.4
CS(=O)(=O)C1(NC(=[OH+])c2ccc(NN)cn2)CCCSC1: O; 972.3
CS(=O)(=O)C1(NC(=O)c2ccc([NH2+]N)cn2)CCCSC1: N; 860.7
CS(=O)(=O)C1(NC(=O)c2ccc(N[NH3+])cn2)CCCSC1: N; 852.2

**CS(=O)(=O)C1(O)CCC1**

CS(=O)(=[OH+])C1(O)CCC1: O; 809.3

**CS(=O)(=O)C1(S(=O)(=O)Nc2ccccn2)CCSC1**

CS(=O)(=O)C1(S(=O)(=O)Nc2cccc[nH+]2)CCSC1: N; 957.5
CS(=O)(=O)C1(S(=O)(=O)Nc2ccccn2)CC[SH+]C1: S; 866.2